# Geometry of CCCC(C)(C)c1c[nH]nn1, C8H15N3 (calculated, isolated molecules, Å, at the energy minimum)

Rotational constants (GHz): 1.467, 0.823, 0.677

26
C8H15N3
C 1.959 -1.292 2.238
C 1.249 -1.013 0.920
C -0.126 -0.400 1.146
C -0.897 0.003 -0.122
C -1.152 -1.207 -1.018
C -2.240 0.605 0.303
C -0.119 1.043 -0.875
C 0.292 1.081 -2.184
N 0.942 2.262 -2.293
N 0.947 2.928 -1.132
N 0.304 2.194 -0.272
H 2.938 -1.742 2.076
H 2.101 -0.371 2.803
H 1.375 -1.975 2.856
H 1.854 -0.336 0.314
H 1.156 -1.944 0.357
H -0.748 -1.105 1.706
H -0.017 0.492 1.768
H -1.768 -0.929 -1.875
H -0.225 -1.642 -1.390
H -1.686 -1.975 -0.459
H -2.082 1.485 0.925
H -2.827 0.900 -0.567
H -2.813 -0.127 0.874
H 0.184 0.400 -3.007
H 1.398 2.665 -3.091